# Computed heats of reaction (isolated molecules, 298.15 K, from a machine-learned potential, ±0.8 kcal/mol)

reaction                                                                          type                                                reaction enthalpy (kcal/mol)
N#Cc1cc2ccccc2o1 + C -> C#N + Cc1cc2ccccc2o1                                      exchange of groups with methane                     2.6
N#Cc1cc2ccccc2o1 + O[N+](=O)[O-] -> N#Cc1cc2c([N+](=O)[O-])cccc2o1 + O            nitration of the aromatic ring with nitric acid     -28.7
N#Cc1cc2ccccc2o1 + O -> NC(=O)c1cc2ccccc2o1                                       addition of water to the C≡N bond                   -22.5
N#Cc1cc2ccccc2o1 + ClCl -> N#Cc1cc2cccc(Cl)c2o1 + Cl                              chlorination of the aromatic ring                   -26.7
N#Cc1cc2ccccc2o1 + ClCl -> N#Cc1oc2ccccc2c1Cl + Cl                                chlorination of the aromatic ring                   -25.5
N#Cc1cc2ccccc2o1 + O[N+](=O)[O-] -> N#Cc1oc2ccccc2c1[N+](=O)[O-] + O              nitration of the aromatic ring with nitric acid     -22.4
CS(=O)(=O)CC=CC(=O)CC=O + CO -> COC(O)CC(=O)C=CCS(C)(=O)=O                        addition of methanol to the carbonyl group          -12.8
CS(=O)(=O)CC=CC(=O)CC=O + [H][H] -> CS(=O)(=O)CCCC(=O)CC=O                        hydrogenation of the C=C bond                       -30.0
CS(=O)(=O)CC=CC(=O)CC=O + C -> C=CCS(C)(=O)=O + CC(=O)CC=O                        exchange of groups with methane                     5.9
CS(=O)(=O)CC=CC(=O)CC=O + C#N -> CS(=O)(=O)CC=CC(O)(C#N)CC=O                      addition of hydrogen cyanide to the carbonyl group  -9.0
CS(=O)(=O)CC=CC(=O)CC=O + O -> CS(=O)(=O)CC=CC(=O)CC(O)O                          hydration of the carbonyl group                     -9.8
CS(=O)(=O)CC=CC(=O)CC=O + C=CC=C -> CS(=O)(=O)CC1CC=CCC1C(=O)CC=O                 Diels-Alder reaction with 1,3-butadiene             -36.0
CS(=O)(=O)CC=CC(=O)CC=O + BrBr -> CS(=O)(=O)CC(Br)C(Br)C(=O)CC=O                  addition of bromine to the C=C bond                 -22.2
CS(=O)(=O)CC=CC(=O)CC=O + NO -> CS(=O)(=O)CC=CC(=O)CC=NO + O                      oxime formation                                     -15.0
CC(=O)Oc1cc(C(=O)O)cc(C(N)=O)n1 + CN -> CNC(=O)c1cc(OC(C)=O)nc(C(N)=O)c1 + O      condensation of the acid with methylamine           -7.8
CC(=O)Oc1cc(C(=O)O)cc(C(N)=O)n1 + C -> CC(=O)Oc1cc(C(=O)O)cc(C)n1 + NC=O          exchange of groups with methane                     9.5
CC(=O)Oc1cc(C(=O)O)cc(C(N)=O)n1 + ClCl -> NC(=O)c1cc(C(=O)O)cc(OC(=O)CCl)n1 + Cl  chlorination of a saturated carbon                  -22.3
CC(=O)Oc1cc(C(=O)O)cc(C(N)=O)n1 + O -> CC(=O)O + NC(=O)c1cc(C(=O)O)cc(O)n1        hydrolysis of the C(=O)-O bond                      -6.5
CC(=O)Oc1cc(C(=O)O)cc(C(N)=O)n1 + ClCl -> CC(=O)Oc1nc(C(N)=O)cc(C(=O)O)c1Cl + Cl  chlorination of the aromatic ring                   -22.5
CC(=O)Oc1cc(C(=O)O)cc(C(N)=O)n1 -> CC(=O)Oc1cccc(C(N)=O)n1 + O=C=O                loss of carbon dioxide                              -6.4
CC(=O)Oc1cc(C(=O)O)cc(C(N)=O)n1 + O -> CC(=O)Oc1cc(C(=O)O)cc(C(=O)O)n1 + N        hydrolysis of the C(=O)-N bond                      4.5
CC(=O)Oc1cc(C(=O)O)cc(C(N)=O)n1 + C -> CC + NC(=O)c1cc(C(=O)O)cc(OC=O)n1          exchange of groups with methane                     10.9
COc1cccc(CCCO)c1 + C -> CCCO + COc1cccc(C)c1                                      exchange of groups with methane                     3.7
COc1cccc(CCCO)c1 + ClCl -> COc1cc(Cl)cc(CCCO)c1 + Cl                              chlorination of the aromatic ring                   -29.9
COc1cccc(CCCO)c1 + ClCl -> COc1cccc(C(Cl)CCO)c1 + Cl                              chlorination of a saturated carbon                  -30.1
COc1cccc(CCCO)c1 + ClCl -> OCCCc1cccc(OCCl)c1 + Cl                                chlorination of a saturated carbon                  -30.5
COc1cccc(CCCO)c1 + O[N+](=O)[O-] -> COc1cccc(CCCO)c1[N+](=O)[O-] + O              nitration of the aromatic ring with nitric acid     -26.7
COc1cccc(CCCO)c1 -> COc1cccc(CCC=O)c1 + [H][H]                                    loss of hydrogen from the alcohol                   16.7
COc1cccc(CCCO)c1 + C -> CCO + CCc1cccc(OC)c1                                      exchange of groups with methane                     3.5
COc1cccc(CCCO)c1 + O[N+](=O)[O-] -> COc1cc(CCCO)ccc1[N+](=O)[O-] + O              nitration of the aromatic ring with nitric acid     -25.7